Relaxed molecules, calculated positions (Å). Atoms in the order of the SMILES, hydrogens last

CC(=O)NC(=O)CCC=O

atom x y z
C1 -0.329 -2.990 -0.198
C2 -0.485 -2.229 1.080
O3 -0.595 -2.752 2.166
N4 -0.507 -0.828 1.026
C5 -0.385 0.015 -0.059
O6 -0.234 -0.365 -1.199
C7 -0.512 1.485 0.294
C8 0.186 2.346 -0.738
C9 1.677 2.160 -0.704
O10 2.242 1.455 0.098
H11 -1.120 -2.730 -0.897
H12 0.609 -2.726 -0.680
H13 -0.355 -4.047 0.044
H14 -0.585 -0.407 1.938
H15 -0.099 1.666 1.286
H16 -1.577 1.721 0.328
H17 -0.160 2.104 -1.745
H18 -0.023 3.407 -0.578
H19 2.251 2.716 -1.463

Bonds of each atom but hydrogen, with their lengths:
C1: C2 1.496, H11 1.087, H12 1.087, H13 1.085
C2: C1 1.496, O3 1.210, N4 1.402
O3: C2 1.210
N4: C2 1.402, C5 1.379, H14 1.008
C5: N4 1.379, O6 1.211, C7 1.517
O6: C5 1.211
C7: C5 1.517, C8 1.514, H15 1.090, H16 1.091
C8: C7 1.514, C9 1.503, H17 1.092, H18 1.093
C9: C8 1.503, O10 1.208, H19 1.102
O10: C9 1.208

Double bonds: C2=O3, C5=O6, C9=O10

C=CC[C@H]1C=C[C@@H](NC(C)=O)C=C1

atom x y z
C1 -1.951 -1.579 1.079
C2 -1.578 -0.389 1.552
C3 -0.612 -0.190 2.679
C4 0.777 0.315 2.207
C5 1.498 -0.767 1.465
C6 1.773 -0.715 0.163
C7 1.371 0.439 -0.706
N8 0.316 -0.008 -1.614
C9 0.199 0.481 -2.876
C10 -1.001 -0.007 -3.651
O11 1.015 1.243 -3.365
C12 0.911 1.627 0.091
C13 0.643 1.566 1.395
H14 -1.569 -2.498 1.505
H15 -2.655 -1.665 0.263
H16 -1.975 0.509 1.092
H17 -0.479 -1.128 3.221
H18 -1.022 0.539 3.382
H19 1.341 0.546 3.117
H20 1.784 -1.642 2.037
H21 2.276 -1.539 -0.326
H22 2.196 0.734 -1.356
H23 -0.449 -0.518 -1.204
H24 -1.664 -0.636 -3.061
H25 -1.549 0.856 -4.019
H26 -0.649 -0.570 -4.513
H27 0.771 2.547 -0.462
H28 0.278 2.449 1.909

Bonds of each atom but hydrogen, with their lengths:
C1: C2 1.334, H14 1.083, H15 1.081
C2: C1 1.334, C3 1.498, H16 1.084
C3: C2 1.498, C4 1.551, H17 1.091, H18 1.093
C4: C3 1.551, C5 1.497, C13 1.497, H19 1.095
C5: C4 1.497, C6 1.332, H20 1.084
C6: C5 1.332, C7 1.499, H21 1.082
C7: C6 1.499, N8 1.462, C12 1.503, H22 1.091
N8: C7 1.462, C9 1.358, H23 1.007
C9: N8 1.358, C10 1.510, O11 1.219
C10: C9 1.510, H24 1.088, H25 1.087, H26 1.088
O11: C9 1.219
C12: C7 1.503, C13 1.333, H27 1.083
C13: C4 1.497, C12 1.333, H28 1.085

Double bonds: C1=C2, C5=C6, C9=O11, C12=C13

C7 [C@@H]: H22, N8, C12 clockwise seen from C6